## Calculated conformers of C#C[C@H](CC=C)Oc1nccnn1 (isolated molecules, atoms numbered as in the SMILES, hydrogens last, ±0.4 kJ/mol)

| conformer | shape | ΔE (kJ/mol) |
| --- | --- | --- |
| 1 | C2-C3-C4-C5 178°; C3-C4-C5-C6 -117°; C2-C3-O7-C8 -75°; C3-O7-C8-N9 177° | 0.0 |
| 2 | C2-C3-C4-C5 61°; C3-C4-C5-C6 117°; C2-C3-O7-C8 -74°; C3-O7-C8-N9 176° | 0.6 |
| 3 | C2-C3-C4-C5 174°; C3-C4-C5-C6 117°; C2-C3-O7-C8 -77°; C3-O7-C8-N9 176° | 1.6 |
| 4 | C2-C3-C4-C5 -64°; C3-C4-C5-C6 -123°; C2-C3-O7-C8 -160°; C3-O7-C8-N9 -179° | 2.3 |
| 5 | C2-C3-C4-C5 67°; C3-C4-C5-C6 -119°; C2-C3-O7-C8 -75°; C3-O7-C8-N9 177° | 2.3 |